A relaxed molecule, computed positions (Å). Atoms in the order of the SMILES, hydrogens last

23
C7H9F3O4
O -2.039 1.371 -0.154
C -1.269 0.581 -0.666
C -1.668 -0.851 -0.921
C -0.790 -1.811 -0.160
C -0.529 -3.152 -0.674
O 0.465 -2.127 -0.766
C 0.133 1.007 -1.055
C 0.790 1.786 0.072
O 0.150 2.956 0.393
O 0.789 0.859 1.193
C 1.824 0.954 2.038
F 1.966 2.168 2.561
F 1.634 0.090 3.023
F 2.987 0.655 1.443
H -2.710 -0.970 -0.627
H -1.564 -1.065 -1.988
H -0.726 -1.650 0.911
H -0.969 -3.446 -1.620
H -0.293 -3.953 0.014
H 0.057 1.660 -1.925
H 0.740 0.143 -1.313
H 1.823 2.027 -0.167
H -0.800 2.768 0.390

Bonds of each atom but hydrogen, with their lengths:
O1: C2 1.216
C2: O1 1.216, C3 1.508, C7 1.516
C3: C2 1.508, C4 1.507, H15 1.089, H16 1.093
C4: C3 1.507, C5 1.460, O6 1.429, H17 1.085
C5: C4 1.460, O6 1.431, H18 1.084, H19 1.082
O6: C4 1.429, C5 1.431
C7: C2 1.516, C8 1.519, H20 1.090, H21 1.087
C8: C7 1.519, O9 1.372, O10 1.455, H22 1.087
O9: C8 1.372, H23 0.968
O10: C8 1.455, C11 1.340
C11: O10 1.340, F12 1.329, F13 1.324, F14 1.340
F12: C11 1.329
F13: C11 1.324
F14: C11 1.340

Double bond: O1=C2

C8 [C@@H]: H22, O9, O10 clockwise seen from C7

SMILES: O=C(C[C@H]1CO1)C[C@@H](O)OC(F)(F)F